Enthalpies of homolysis (calculated, gas phase, 298.15 K, some bonds left out, from a machine-learned potential, ±0.02 eV)

C#CC(N)C(=O)OCC#N

| bond | radicals formed | enthalpy of homolysis (eV) |
| --- | --- | --- |
| C-N | C#C[CH]C(=O)OCC#N + [NH2] | 3.035 |
| C-H | C#C[C](N)C(=O)OCC#N + [H] | 3.066 |
| C-C | C#C[CH]N + N#CCO[C]=O | 3.208 |
| C-H | C#CC(N)C(=O)O[CH]C#N + [H] | 3.948 |
| C-O | C#CC(N)[C]=O + N#CC[O] | 4.312 |
| N-H | C#CC([NH])C(=O)OCC#N + [H] | 4.481 |
| C-C | C#CC(N)C(=O)O[CH2] + [C]#N | 4.945 |
| C-H | [C]#CC(N)C(=O)OCC#N + [H] | 5.784 |

CSC1Cc2ccccc2C1

| bond | radicals formed | enthalpy of homolysis (eV) |
| --- | --- | --- |
| C-S | C[S] + [CH]1Cc2ccccc2C1 | 3.054 |
| C-S | [CH3] + [S]C1Cc2ccccc2C1 | 3.212 |
| C-H | CSC1[CH]c2ccccc2C1 + [H] | 3.725 |
| C-H | CS[C]1Cc2ccccc2C1 + [H] | 3.944 |
| C-H | [CH2]SC1Cc2ccccc2C1 + [H] | 4.053 |
| C-H | CSC1Cc2[c]cccc2C1 + [H] | 4.880 |
| C-H | CSC1Cc2c[c]ccc2C1 + [H] | 4.886 |

C[Si](C)(C)CC(O)CO

| bond | radicals formed | enthalpy of homolysis (eV) |
| --- | --- | --- |
| C-C | [CH2][Si](C)(C)C + O[CH]CO | 3.662 |
| C-C | C[Si](C)(C)C[CH]O + [CH2]O | 3.679 |
| C-Si | C[Si](C)C + [CH2]C(O)CO | 3.966 |
| C-Si | [CH3] + C[Si](C)CC(O)CO | 4.023 |
| C-H | C[Si](C)(C)C[C](O)CO + [H] | 4.026 |
| C-H | C[Si](C)(C)CC(O)[CH]O + [H] | 4.124 |
| C-O | C[Si](C)(C)C[CH]CO + [OH] | 4.163 |
| C-O | [CH2]C(O)C[Si](C)(C)C + [OH] | 4.187 |
| C-H | C[Si](C)(C)[CH]C(O)CO + [H] | 4.321 |
| C-H | [CH2][Si](C)(C)CC(O)CO + [H] | 4.392 |
| O-H | C[Si](C)(C)CC(O)C[O] + [H] | 4.564 |
| O-H | C[Si](C)(C)CC([O])CO + [H] | 4.628 |

CC(C)(CCc1ccccc1)C1CC1

| bond | radicals formed | enthalpy of homolysis (eV) |
| --- | --- | --- |
| C-C | [CH2]C(C)(C)C1CC1 + [CH2]c1ccccc1 | 3.367 |
| C-C | [CH3] + C[C](CCc1ccccc1)C1CC1 | 3.618 |
| C-C | C[C](C)C1CC1 + [CH2]Cc1ccccc1 | 3.666 |
| C-H | CC(C)(C[CH]c1ccccc1)C1CC1 + [H] | 3.815 |
| C-C | C[C](C)CCc1ccccc1 + [CH]1CC1 | 4.081 |
| C-H | CC(C)([CH]Cc1ccccc1)C1CC1 + [H] | 4.316 |
| C-H | [CH2]C(C)(CCc1ccccc1)C1CC1 + [H] | 4.417 |
| C-C | [CH2]CC(C)(C)C1CC1 + [c]1ccccc1 | 4.441 |
| C-H | CC(C)(CCc1ccccc1)[C]1CC1 + [H] | 4.548 |
| C-H | CC(C)(CCc1ccccc1)C1[CH]C1 + [H] | 4.685 |
| C-H | CC(C)(CCc1c[c]ccc1)C1CC1 + [H] | 4.872 |
| C-H | CC(C)(CCc1[c]cccc1)C1CC1 + [H] | 4.877 |
| C-H | CC(C)(CCc1cc[c]cc1)C1CC1 + [H] | 4.892 |

N#CCNC(=O)C(N)F

| bond | radicals formed | enthalpy of homolysis (eV) |
| --- | --- | --- |
| C-H | N#C[CH]NC(=O)C(N)F + [H] | 3.686 |
| C-N | [CH2]C#N + [NH]C(=O)C(N)F | 3.750 |
| C-C | N#CCN[C]=O + N[CH]F | 3.769 |
| C-H | N#CCNC(=O)[C](N)F + [H] | 3.804 |
| C-N | N#CCNC(=O)[CH]F + [NH2] | 3.837 |
| C-N | N#CC[NH] + NC(F)[C]=O | 4.265 |
| N-H | N#CCNC(=O)C([NH])F + [H] | 4.449 |
| C-F | N#CCNC(=O)[CH]N + [F] | 4.477 |
| C-C | [C]#N + [CH2]NC(=O)C(N)F | 4.752 |
| N-H | N#CC[N]C(=O)C(N)F + [H] | 4.765 |

O=Cc1nc([N+](=O)[O-])cs1

| bond | radicals formed | enthalpy of homolysis (eV) |
| --- | --- | --- |
| C-N | O=Cc1n[c]cs1 + O=[N+][O-] | 3.032 |
| C-H | O=[C]c1nc([N+](=O)[O-])cs1 + [H] | 4.058 |
| C-C | [CH]=O + O=[N+]([O-])c1cs[c]n1 | 4.237 |
| C-H | O=Cc1nc([N+](=O)[O-])[c]s1 + [H] | 5.237 |

N#Cc1ccc(Br)s1

| bond | radicals formed | enthalpy of homolysis (eV) |
| --- | --- | --- |
| C-Br | N#Cc1cc[c]s1 + [Br] | 3.605 |
| C-H | N#Cc1[c]cc(Br)s1 + [H] | 5.073 |
| C-H | N#Cc1c[c]c(Br)s1 + [H] | 5.101 |
| C-C | [C]#N + Brc1cc[c]s1 | 5.912 |

CC(=O)OCC(O)CF

| bond | radicals formed | enthalpy of homolysis (eV) |
| --- | --- | --- |
| C-C | CC(=O)OC[CH]O + [CH2]F | 3.676 |
| C-C | [CH2]OC(C)=O + O[CH]CF | 3.754 |
| C-O | CC([O])=O + [CH2]C(O)CF | 3.881 |
| C-H | CC(=O)OC[C](O)CF + [H] | 3.955 |
| C-C | [CH3] + O=[C]OCC(O)CF | 4.159 |
| C-O | CC(=O)OC[CH]CF + [OH] | 4.254 |
| C-H | [CH2]C(=O)OCC(O)CF + [H] | 4.275 |
| C-O | C[C]=O + [O]CC(O)CF | 4.355 |
| C-H | CC(=O)O[CH]C(O)CF + [H] | 4.356 |
| C-H | CC(=O)OCC(O)[CH]F + [H] | 4.372 |
| O-H | CC(=O)OCC([O])CF + [H] | 4.736 |
| C-F | [CH2]C(O)COC(C)=O + [F] | 4.920 |